# Computed conformers (gas phase, atoms numbered as in the SMILES, hydrogens last, ±0.1 kcal/mol)

## NS(=O)(=O)[C@@H]1CCC[C@@H]([N+](=O)[O-])[C@H](NO)CC1

conformer: shape | relative energy (kcal/mol)
1: H18-N1-S2-O3 8°; N1-S2-C5-C6 -62°; C8-C9-N10-O11 69°; C9-C13-N14-O15 -73°; C13-N14-O15-H30 126° | 0.00
2: H18-N1-S2-O3 -5°; N1-S2-C5-C6 -160°; C8-C9-N10-O11 94°; C9-C13-N14-O15 165°; C13-N14-O15-H30 131° | 0.52
3: H18-N1-S2-O3 1°; N1-S2-C5-C6 66°; C8-C9-N10-O11 53°; C9-C13-N14-O15 81°; C13-N14-O15-H30 -118° | 0.75
4: H18-N1-S2-O3 10°; N1-S2-C5-C6 -63°; C8-C9-N10-O11 84°; C9-C13-N14-O15 177°; C13-N14-O15-H30 -122° | 0.93
5: H18-N1-S2-O3 2°; N1-S2-C5-C6 61°; C8-C9-N10-O11 -94°; C9-C13-N14-O15 179°; C13-N14-O15-H30 -122° | 1.10

## NS(=O)(=O)[C@@H]1CCC[C@H]([N+](=O)[O-])[C@H](NO)CC1

1: H18-N1-S2-O3 -1°; N1-S2-C5-C6 -177°; C8-C9-N10-O11 -49°; C9-C13-N14-O15 68°; C13-N14-O15-H30 -111° | 0.00
2: H18-N1-S2-O3 -8°; N1-S2-C5-C6 -173°; C8-C9-N10-O11 105°; C9-C13-N14-O15 163°; C13-N14-O15-H30 129° | 0.07
3: H18-N1-S2-O3 -131°; N1-S2-C5-C6 66°; C8-C9-N10-O11 44°; C9-C13-N14-O15 170°; C13-N14-O15-H30 -123°; hydrogen bond N14-H···O12 2.21 Å | 0.74
4: H18-N1-S2-O3 -6°; N1-S2-C5-C6 61°; C8-C9-N10-O11 -95°; C9-C13-N14-O15 171°; C13-N14-O15-H30 -126°; hydrogen bond N14-H···O11 2.28 Å | 1.36

## NS(=O)(=O)C1CCCC1

1: H10-N1-S2-O3 -3°; N1-S2-C5-C6 -59° | 0.00
2: H10-N1-S2-O3 -128°; N1-S2-C5-C6 -64° | 0.26
3: H10-N1-S2-O3 -130°; N1-S2-C5-C6 -62° | 0.90
4: H10-N1-S2-O3 -129°; N1-S2-C5-C6 60° | 1.02
5: H10-N1-S2-O3 -128°; N1-S2-C5-C6 60° | 2.12

## NS(=O)(=O)[C@@H]1CCC[C@@]1(C#CNc1cn[nH]n1)OC(F)(F)F

1: H23-N1-S2-O3 142°; N1-S2-C5-C6 -171°; C11-N12-C13-C14 175°; C8-C9-O18-C19 -161°; C9-O18-C19-F20 -161°; hydrogen bond N1-H···N17 2.06 Å | 0.00
2: H23-N1-S2-O3 145°; N1-S2-C5-C6 -171°; C11-N12-C13-C14 4°; C8-C9-O18-C19 -160°; C9-O18-C19-F20 -160° | 0.79
3: H23-N1-S2-O3 144°; N1-S2-C5-C6 -168°; C11-N12-C13-C14 176°; C8-C9-O18-C19 163°; C9-O18-C19-F20 -88°; hydrogen bond N1-H···N17 2.07 Å | 0.80
4: H23-N1-S2-O3 146°; N1-S2-C5-C6 -171°; C11-N12-C13-C14 4°; C8-C9-O18-C19 165°; C9-O18-C19-F20 154° | 1.42
5: H23-N1-S2-O3 -130°; N1-S2-C5-C6 -58°; C11-N12-C13-C14 7°; C8-C9-O18-C19 -54°; C9-O18-C19-F20 -37° | 3.19

## NS(=O)(=O)[C@@H]1CCC[C@]1(C#CNc1cn[nH]n1)OC(F)(F)F

1: H23-N1-S2-O3 147°; N1-S2-C5-C6 -177°; C11-N12-C13-C14 0°; C8-C9-O18-C19 155°; C9-O18-C19-F20 160° | 0.00
2: H23-N1-S2-O3 157°; N1-S2-C5-C6 -171°; C11-N12-C13-C14 1°; C8-C9-O18-C19 50°; C9-O18-C19-F20 168° | 0.46
3: H23-N1-S2-O3 135°; N1-S2-C5-C6 -74°; C11-N12-C13-C14 -1°; C8-C9-O18-C19 92°; C9-O18-C19-F20 78° | 0.52
4: H23-N1-S2-O3 107°; N1-S2-C5-C6 49°; C11-N12-C13-C14 3°; C8-C9-O18-C19 91°; C9-O18-C19-F20 -162° | 0.55
5: H23-N1-S2-O3 5°; N1-S2-C5-C6 -63°; C11-N12-C13-C14 5°; C8-C9-O18-C19 163°; C9-O18-C19-F20 38° | 2.05

## NS(=O)(=O)[C@@H]1CCC[C@@H]1CN[C@@]12NCC[C@H]1CCc1ccccc12

1: H25-N1-S2-O3 -118°; N1-S2-C5-C6 -171°; C8-C9-C10-N11 172°; C9-C10-N11-C12 -178°; C10-N11-C12-N13 59° | 0.00
2: H25-N1-S2-O3 34°; N1-S2-C5-C6 -173°; C8-C9-C10-N11 -61°; C9-C10-N11-C12 146°; C10-N11-C12-N13 60°; hydrogen bond N1-H···N11 1.98 Å; hydrogen bond N11-H···O4 2.28 Å | 0.58
3: H25-N1-S2-O3 -132°; N1-S2-C5-C6 -59°; C8-C9-C10-N11 -179°; C9-C10-N11-C12 -160°; C10-N11-C12-N13 70°; hydrogen bond N11-H···O3 2.13 Å | 1.38
4: H25-N1-S2-O3 -128°; N1-S2-C5-C6 -65°; C8-C9-C10-N11 -55°; C9-C10-N11-C12 163°; C10-N11-C12-N13 61°; hydrogen bond N11-H···O4 2.21 Å | 2.24
5: H25-N1-S2-O3 -7°; N1-S2-C5-C6 52°; C8-C9-C10-N11 61°; C9-C10-N11-C12 -165°; C10-N11-C12-N13 69° | 3.21